Calculated positions (Å), a relaxed molecule. Atoms in the order of the SMILES, hydrogens last

{"atoms": ["O", "C", "O", "C", "C", "O", "C", "O", "C", "N", "O", "O", "H", "H", "H", "H", "H", "H", "H", "H", "H"],
 "positions": [[2.21, -1.37, -1.61], [2.5, -0.74, -0.61], [3.77, -0.47, -0.27], [1.52, -0.2, 0.38], [0.1, -0.15, -0.17], [-0.34, -1.43, -0.58], [-0.89, 0.3, 0.89], [-1.02, -0.7, 1.89], [-2.26, 0.57, 0.3], [-2.2, 1.73, -0.64], [-2.66, 1.58, -1.76], [-1.68, 2.76, -0.22], [4.33, -0.88, -0.95], [1.55, -0.84, 1.27], [1.84, 0.79, 0.7], [0.07, 0.55, -1.02], [0.3, -1.76, -1.22], [-0.52, 1.2, 1.38], [-1.05, -1.54, 1.42], [-2.64, -0.27, -0.27], [-2.95, 0.86, 1.09]]}

Bonds of each atom but hydrogen, with their lengths:
O1: C2 1.22
C2: O1 1.22, O3 1.34, C4 1.49
O3: C2 1.34, H13 0.97
C4: C2 1.49, C5 1.52, H14 1.10, H15 1.09
C5: C4 1.52, O6 1.41, C7 1.52, H16 1.10
O6: C5 1.41, H17 0.96
C7: C5 1.52, O8 1.42, C9 1.52, H18 1.09
O8: C7 1.42, H19 0.96
C9: C7 1.52, N10 1.49, H20 1.08, H21 1.09
N10: C9 1.49, O11 1.22, O12 1.23
O11: N10 1.22
O12: N10 1.23

Double bonds: O1=C2, N10=O11

SMILES: O=C(O)C[C@@H](O)[C@H](O)C[N+](=O)[O-]